**Vibrations, calculated (isolated molecules, harmonic)**

C/N=C(/CCl)C(F)(F)F, C4H5ClF3N

Harmonic vibrations (cm^-1): 41, 76, 101, 153, 214, 267, 301, 306, 376, 482, 512, 544, 621, 705, 775, 780, 908, 1046, 1109, 1122, 1183, 1195, 1205, 1236, 1300, 1360, 1445, 1481, 1492, 1523, 1733, 3052, 3112, 3127, 3143, 3189
Zero-point energy: 58.9 kcal/mol
Entropy at 298.15 K (vibrations below 60 cm^-1 counted as 60): 403.4 J/(mol K)
Rotational constants (GHz): 1.872, 1.083, 0.840

C/N=C(/CCl)C(N)=O, C4H7ClN2O

Harmonic vibrations (cm^-1): 30, 63, 117, 126, 209, 252, 283, 325, 379, 461, 510, 579, 659, 712, 769, 812, 918, 1052, 1103, 1127, 1135, 1190, 1236, 1294, 1396, 1446, 1472, 1491, 1512, 1631, 1718, 1763, 3032, 3102, 3114, 3124, 3185, 3583, 3720
Zero-point energy: 72.4 kcal/mol
Entropy at 298.15 K (vibrations below 60 cm^-1 counted as 60): 401.0 J/(mol K)
Rotational constants (GHz): 2.252, 1.246, 1.009

C/N=C(\CCl)C(N)=O, C4H7ClN2O

Harmonic vibrations (cm^-1): 53, 62, 97, 166, 234, 259, 291, 344, 417, 489, 513, 603, 643, 719, 781, 826, 914, 1043, 1098, 1106, 1152, 1166, 1228, 1310, 1415, 1438, 1475, 1490, 1517, 1596, 1706, 1764, 3037, 3108, 3112, 3134, 3188, 3602, 3750
Zero-point energy: 72.7 kcal/mol
Entropy at 298.15 K (vibrations below 60 cm^-1 counted as 60): 398.1 J/(mol K)
Rotational constants (GHz): 2.284, 1.283, 0.905

C/N=C(/CCl)CC#N, C5H7ClN2

Harmonic vibrations (cm^-1): 13, 44, 74, 125, 174, 290, 305, 350, 371, 450, 530, 673, 743, 821, 914, 950, 955, 1058, 1099, 1139, 1177, 1221, 1271, 1300, 1344, 1436, 1475, 1479, 1495, 1527, 1725, 2297, 3024, 3077, 3089, 3094, 3128, 3146, 3182
Zero-point energy: 72.3 kcal/mol
Entropy at 298.15 K (vibrations below 60 cm^-1 counted as 60): 403.3 J/(mol K)
Rotational constants (GHz): 2.311, 1.083, 0.823

C/N=C(\CCl)CC(C)(C)C, C8H16ClN

Harmonic vibrations (cm^-1): 40, 50, 86, 97, 123, 182, 230, 264, 281, 291, 304, 321, 336, 387, 389, 430, 450, 544, 673, 728, 797, 830, 896, 931, 944, 952, 955, 964, 1028, 1051, 1081, 1095, 1132, 1155, 1218, 1236, 1267, 1280, 1300, 1326, 1364, 1400, 1405, 1430, 1432, 1482, 1485, 1486, 1490, 1493, 1506, 1510, 1516, 1522, 1526, 1709, 3018, 3019, 3024, 3028, 3032, 3086, 3094, 3095, 3099, 3101, 3103, 3107, 3112, 3122, 3135, 3177
Zero-point energy: 144.0 kcal/mol
Entropy at 298.15 K (vibrations below 60 cm^-1 counted as 60): 462.6 J/(mol K)
Rotational constants (GHz): 1.629, 0.663, 0.548

C/N=C(\CCl)COC(F)(F)F, C5H7ClF3NO

Harmonic vibrations (cm^-1): 9, 24, 34, 50, 73, 158, 203, 252, 307, 335, 385, 444, 495, 517, 598, 620, 654, 687, 745, 821, 861, 935, 994, 1061, 1099, 1113, 1159, 1172, 1196, 1236, 1274, 1310, 1316, 1332, 1405, 1437, 1484, 1495, 1499, 1534, 1727, 3031, 3090, 3104, 3120, 3135, 3158, 3184
Zero-point energy: 79.9 kcal/mol
Entropy at 298.15 K (vibrations below 60 cm^-1 counted as 60): 459.1 J/(mol K)
Rotational constants (GHz): 1.524, 0.540, 0.462